## Calculated conformers (isolated molecules, atoms numbered as in the SMILES, hydrogens last, machine-learned potential, ±0.004 eV)

### CCOc1cnnc(C(=O)Nc2c[nH]nc2C#N)n1

conformer: shape | relative energy (eV)
1: C1-C2-O3-C4 -178°; C2-O3-C4-C5 180°; N7-C8-C9-O10 178°; C8-C9-N11-C12 -180°; C9-N11-C12-C13 -1° | 0.000
2: C1-C2-O3-C4 80°; C2-O3-C4-C5 -180°; N7-C8-C9-O10 178°; C8-C9-N11-C12 179°; C9-N11-C12-C13 0° | 0.007
3: C1-C2-O3-C4 -180°; C2-O3-C4-C5 -180°; N7-C8-C9-O10 0°; C8-C9-N11-C12 -180°; C9-N11-C12-C13 0° | 0.062
4: C1-C2-O3-C4 -81°; C2-O3-C4-C5 -180°; N7-C8-C9-O10 3°; C8-C9-N11-C12 180°; C9-N11-C12-C13 1° | 0.069

### CCOc1cnnc(SCCO)c1

1: C1-C2-O3-C4 180°; C2-O3-C4-C5 180°; N7-C8-S9-C10 -2°; C8-S9-C10-C11 -80°; S9-C10-C11-O12 -61° | 0.000
2: C1-C2-O3-C4 78°; C2-O3-C4-C5 -177°; N7-C8-S9-C10 -15°; C8-S9-C10-C11 77°; S9-C10-C11-O12 -93°; hydrogen bond O12-H···N7 1.88 Å | 0.016
3: C1-C2-O3-C4 -179°; C2-O3-C4-C5 -1°; N7-C8-S9-C10 -14°; C8-S9-C10-C11 89°; S9-C10-C11-O12 -62°; hydrogen bond O12-H···N7 1.93 Å | 0.018
4: C1-C2-O3-C4 -180°; C2-O3-C4-C5 0°; N7-C8-S9-C10 5°; C8-S9-C10-C11 79°; S9-C10-C11-O12 61° | 0.048
5: C1-C2-O3-C4 -80°; C2-O3-C4-C5 180°; N7-C8-S9-C10 -1°; C8-S9-C10-C11 -79°; S9-C10-C11-O12 177° | 0.071

### CCOc1cnnc2c1CCCCC2

1: C1-C2-O3-C4 -180°; C2-O3-C4-C5 0° | 0.000
2: C1-C2-O3-C4 76°; C2-O3-C4-C5 7° | 0.046
3: C1-C2-O3-C4 -179°; C2-O3-C4-C5 0° | 0.124

### CCOc1cnnc2nccnc12

1: C1-C2-O3-C4 -180°; C2-O3-C4-C5 0° | 0.000
2: C1-C2-O3-C4 80°; C2-O3-C4-C5 1° | 0.047
3: C1-C2-O3-C4 -171°; C2-O3-C4-C5 171° | 0.078
4: C1-C2-O3-C4 101°; C2-O3-C4-C5 162° | 0.111